Conformers, computed (gas phase, atoms numbered as in the SMILES, hydrogens last, ±0.4 kJ/mol)

CC(=O)[C@H]1C(=O)NC(=O)[C@H]1S:

| conformer | shape | ΔE (kJ/mol) |
| --- | --- | --- |
| 1 | C1-C2-C4-C5 97°; C8-C10-S11-H18 57° | 0.00 |
| 2 | C1-C2-C4-C5 91°; C8-C10-S11-H18 -100° | 5.88 |
| 3 | C1-C2-C4-C5 -5°; C8-C10-S11-H18 179° | 6.72 |
| 4 | C1-C2-C4-C5 145°; C8-C10-S11-H18 -23° | 7.05 |
| 5 | C1-C2-C4-C5 -18°; C8-C10-S11-H18 45° | 11.58 |

CC(=O)[C@H]1C(=O)NC(=O)[C@@H]1S:

| conformer | shape | ΔE (kJ/mol) |
| --- | --- | --- |
| 1 | C1-C2-C4-C5 78°; C8-C10-S11-H18 53° | 0.00 |
| 2 | C1-C2-C4-C5 77°; C8-C10-S11-H18 -57° | 4.92 |

CC(=O)[C@H]1C(=O)NC(=O)[C@H]1[Si](C)(C)C:

| conformer | shape | ΔE (kJ/mol) |
| --- | --- | --- |
| 1 | C1-C2-C4-C5 86°; C8-C10-Si11-C12 -81° | 0.00 |
| 2 | C1-C2-C4-C5 -32°; C8-C10-Si11-C12 -177° | 10.08 |

CC(=O)[C@H]1C(=O)NC(=O)[C@H]1c1ccco1:

| conformer | shape | ΔE (kJ/mol) |
| --- | --- | --- |
| 1 | C1-C2-C4-C5 103°; C8-C10-C11-C12 -16° | 0.00 |
| 2 | C1-C2-C4-C5 -3°; C8-C10-C11-C12 -116° | 5.03 |
| 3 | C1-C2-C4-C5 -42°; C8-C10-C11-C12 2° | 6.38 |
| 4 | C1-C2-C4-C5 157°; C8-C10-C11-C12 -125° | 7.03 |

CC(=O)[C@H]1C(=O)NC(=O)[C@H]1c1cccs1:

| conformer | shape | ΔE (kJ/mol) |
| --- | --- | --- |
| 1 | C1-C2-C4-C5 144°; C8-C10-C11-C12 35° | 0.00 |
| 2 | C1-C2-C4-C5 149°; C8-C10-C11-C12 -141° | 4.33 |
| 3 | C1-C2-C4-C5 -26°; C8-C10-C11-C12 -161° | 4.51 |
| 4 | C1-C2-C4-C5 -33°; C8-C10-C11-C12 18° | 5.04 |
| 5 | C1-C2-C4-C5 -39°; C8-C10-C11-C12 18° | 6.90 |

CC(=O)C[C@H]1C(=O)NC(=O)[C@@H]1B(O)O:

| conformer | shape | ΔE (kJ/mol) |
| --- | --- | --- |
| 1 | C1-C2-C4-C5 175°; C2-C4-C5-C6 165°; C9-C11-B12-O13 -155°; C11-B12-O13-H23 -6°; C11-B12-O14-H24 -2°; hydrogen bond O13-H···O3 1.85 Å; hydrogen bond O14-H···O10 2.00 Å | 0.00 |
| 2 | C1-C2-C4-C5 -129°; C2-C4-C5-C6 80°; C9-C11-B12-O13 34°; C11-B12-O13-H23 -7°; C11-B12-O14-H24 5°; hydrogen bond O13-H···O10 2.04 Å | 23.14 |
| 3 | C1-C2-C4-C5 180°; C2-C4-C5-C6 172°; C9-C11-B12-O13 108°; C11-B12-O13-H23 180°; C11-B12-O14-H24 -179° | 27.76 |
| 4 | C1-C2-C4-C5 -107°; C2-C4-C5-C6 170°; C9-C11-B12-O13 -94°; C11-B12-O13-H23 -180°; C11-B12-O14-H24 -179° | 39.52 |